# Cube of single atoms of B and N, B9N9, computed

Start (Å):
B 1.71 -0.04 0.14
N 3.26 -0.06 0.01
B 3.36 1.35 -0.04
N 3.45 3.16 0.10
B 2.26 3.49 -0.07
N 0.44 3.43 0.04
B 0.01 2.44 0.05
N -0.07 0.00 2.49
B 2.37 -0.06 3.51
N 3.56 0.56 3.47
B 3.42 2.24 3.35
N 3.17 3.52 3.38
B 1.46 3.48 3.42
N 0.01 3.28 3.45
B -0.02 1.69 3.39
N 3.44 -0.01 1.80
B 3.41 3.56 1.70
N -0.08 3.54 1.75

Relaxed: B9N9
Energy released: 3456 kJ/mol, ±2%

Relaxed positions (Å):
B (1.10, 1.43, -0.10); N (2.21, 0.68, -0.44); B (2.90, 1.79, -0.14); N (3.44, 3.08, 0.19); B (2.24, 3.78, -0.16); N (0.98, 4.05, -0.34); B (0.53, 2.88, 0.43); N (0.90, -0.26, 3.44); B (2.28, -0.11, 3.66); N (3.28, 0.92, 3.74); B (3.54, 2.05, 2.97); N (2.63, 3.18, 2.69); B (1.20, 3.15, 2.66); N (0.14, 2.27, 3.06); B (0.43, 0.92, 3.14); N (3.67, -0.47, 3.69); B (3.59, 2.94, 1.65); N (0.09, 3.28, 1.79)